Geometry of Cc1c(Cc2c[nH]cn2)c(F)cc(C#N)c1SC/C=N\O, C14H13FN4OS, computed (isolated molecules, Å, at the energy minimum)

Rotational constants (GHz): 0.484, 0.226, 0.195

34
Cc1c(Cc2c[nH]cn2)c(F)cc(C#N)c1SC/C=N\O C14H13FN4OS
C 3.691 -0.150 -1.120
C -0.201 2.596 0.822
H -2.842 -1.903 0.167
H 0.277 -1.832 2.573
H 1.913 -1.113 -3.637
H -4.455 -1.160 0.060
H 2.917 0.037 1.447
H 4.243 -0.243 -3.175
H -3.538 0.679 -1.397
C -0.471 -1.604 1.814
C 2.095 -0.410 0.888
H -0.298 -2.247 0.952
C -2.937 -0.160 -1.069
O -1.112 -1.403 -1.234
C -3.384 -0.966 0.103
C -1.550 0.649 1.388
C 0.898 1.769 0.810
N -1.833 -0.307 -1.699
C 2.294 -0.852 -2.666
C -1.440 2.015 1.084
N -3.497 3.580 0.888
C -2.602 2.852 0.995
N 1.626 -0.923 -1.538
C 0.840 0.407 1.070
H 1.944 -1.414 1.276
C 2.494 -0.485 -0.555
N 3.550 -0.394 -2.466
C -0.397 -0.156 1.422
H 4.597 0.242 -0.697
H -0.186 -1.216 -1.497
H -0.106 3.647 0.598
H -1.450 -1.835 2.224
S -3.174 -0.006 1.651
F 2.094 2.308 0.518